**Enthalpies of isomers, computed (isolated molecules, 298.15 K)**

C7H8N2O4S (±3 kJ/mol)

isomer                       relative enthalpy (kJ/mol)
COC(=O)c1ccnc(S(C)(=O)=O)n1  43.4
CC(=O)Oc1ccnc(S(C)(=O)=O)n1  14.7
CC(=O)Oc1nccc(S(C)(=O)=O)n1  0.0

C21H23NS2 (±1.4 kJ/mol)

isomer                                                relative enthalpy (kJ/mol)
C#Cc1cccc(C[C@@H]2CCC[C@@H](C[C@H]3CSc4ncsc43)C2)c1   2.9
C#Cc1cccc(C[C@@H]2CCC[C@@H](C[C@@H]3CSc4ncsc43)C2)c1  2.7
C#Cc1cccc(C[C@@H]2CCC[C@H](C[C@H]3CSc4ncsc43)C2)c1    0.0
C#Cc1cccc(C[C@@H]2CCC[C@H](C[C@@H]3CSc4ncsc43)C2)c1   0.9

C8H10O3 (±0.9 kJ/mol)

isomer                        relative enthalpy (kJ/mol)
O=C(O)/C(=C\[C@@H]1CO1)C1CC1  0.7
O=C(O)/C(=C/[C@@H]1CO1)C1CC1  0.0